Calculated positions (Å), relaxed molecules. Atoms in the order of the SMILES, hydrogens last

## CC(C)(C)CBS

20
CC(C)(C)CBS
C 1.340 -0.578 -0.653
C 0.369 -0.056 0.404
C -0.136 -1.218 1.256
C 1.095 0.940 1.305
C -0.805 0.660 -0.291
B -1.612 -0.175 -1.343
S -2.342 0.519 -2.810
H 1.703 0.236 -1.282
H 0.859 -1.315 -1.299
H 2.202 -1.055 -0.186
H -0.647 -1.966 0.652
H -0.832 -0.864 2.019
H 0.698 -1.706 1.762
H 1.938 0.464 1.810
H 1.478 1.781 0.726
H 0.422 1.334 2.069
H -0.443 1.594 -0.734
H -1.531 0.963 0.477
H -1.828 -1.339 -1.222
H -1.923 1.783 -2.662

Bonds of each atom but hydrogen, with their lengths:
C1: C2 1.527, H8 1.091, H9 1.092, H10 1.090
C2: C1 1.527, C3 1.527, C4 1.527, C5 1.541
C3: C2 1.527, H11 1.089, H12 1.092, H13 1.091
C4: C2 1.527, H14 1.092, H15 1.091, H16 1.092
C5: C2 1.541, B6 1.567, H17 1.095, H18 1.099
B6: C5 1.567, S7 1.780, H19 1.190
S7: B6 1.780, H20 1.340

Angles: C1–C2–C3 110°, C1–C2–C4 109°, C1–C2–C5 109°, C3–C2–C4 109°, C3–C2–C5 111°, C4–C2–C5 109°, C2–C5–B6 117°, C5–B6–S7 124°

## BCC

10
BCC
B 0.877 0.404 -1.096
C -0.358 -0.205 -0.377
C -0.366 -0.184 1.149
H 1.017 0.256 -2.271
H 1.674 1.067 -0.504
H -0.570 -1.205 -0.765
H -1.192 0.399 -0.770
H 0.415 -0.829 1.550
H -1.317 -0.523 1.558
H -0.179 0.822 1.523

Bonds of each atom but hydrogen, with their lengths:
B1: C2 1.553, H4 1.193, H5 1.194
C2: B1 1.553, C3 1.526, H6 1.093, H7 1.102
C3: C2 1.526, H8 1.089, H9 1.089, H10 1.089

Angles: B1–C2–C3 117°

## C[Si](C)(C)[C@@H](Cl)c1ccccc1

27
C[Si](C)(C)[C@@H](Cl)c1ccccc1
C -0.066 -2.414 0.340
Si 0.237 -0.883 1.357
C 1.200 -1.289 2.901
C -1.378 -0.053 1.790
C 1.248 0.365 0.336
Cl 2.823 -0.402 -0.101
C 0.511 0.867 -0.870
C -0.156 2.090 -0.794
C -0.929 2.546 -1.856
C -1.039 1.786 -3.014
C -0.368 0.570 -3.103
C 0.400 0.113 -2.040
H -0.689 -2.199 -0.528
H 0.873 -2.845 -0.008
H -0.578 -3.165 0.943
H 0.645 -1.991 3.525
H 2.162 -1.739 2.654
H 1.389 -0.393 3.494
H -1.217 0.867 2.352
H -1.944 0.197 0.892
H -1.992 -0.713 2.405
H 1.512 1.211 0.971
H -0.066 2.690 0.102
H -1.436 3.498 -1.781
H -1.636 2.139 -3.843
H -0.441 -0.023 -4.004
H 0.931 -0.827 -2.119

Bonds of each atom but hydrogen, with their lengths:
C1: Si2 1.863, H13 1.090, H14 1.090, H15 1.091
Si2: C1 1.863, C3 1.864, C4 1.867, C5 1.903
C3: Si2 1.864, H16 1.091, H17 1.090, H18 1.091
C4: Si2 1.867, H19 1.090, H20 1.091, H21 1.091
C5: Si2 1.903, Cl6 1.806, C7 1.500, H22 1.090
Cl6: C5 1.806
C7: C5 1.500, C8 1.395, C12 1.396
C8: C7 1.395, C9 1.390, H23 1.082
C9: C8 1.390, C10 1.389, H24 1.081
C10: C9 1.389, C11 1.392, H25 1.081
C11: C10 1.392, C12 1.389, H26 1.081
C12: C7 1.396, C11 1.389, H27 1.082

Angles: C1–Si2–C3 111°, C1–Si2–C4 111°, C1–Si2–C5 109°, C3–Si2–C4 111°, C3–Si2–C5 108°, C4–Si2–C5 107°, Si2–C5–Cl6 108°, Si2–C5–C7 113°, Cl6–C5–C7 112°, C5–C7–C8 119°, C5–C7–C12 122°, C8–C7–C12 119°, C7–C8–C9 121°, C8–C9–C10 120°, C9–C10–C11 120°, C10–C11–C12 120°, C7–C12–C11 121°

C5 [C@@H]: H22, Cl6, C7 clockwise seen from Si2

## O=[N+]([O-])CC[C@@H](Cl)[C@H]1CO1

18
O=[N+]([O-])CC[C@@H](Cl)[C@H]1CO1
O 1.158 -1.026 -1.943
N 0.022 -1.445 -2.115
O -0.457 -1.759 -3.189
C -0.862 -1.626 -0.912
C -0.376 -0.848 0.286
C -0.425 0.661 0.117
Cl -2.119 1.196 -0.152
C 0.118 1.354 1.326
C 1.539 1.700 1.384
O 0.540 2.696 1.147
H -1.853 -1.331 -1.238
H -0.855 -2.698 -0.727
H -0.997 -1.132 1.137
H 0.653 -1.130 0.513
H 0.132 0.983 -0.759
H -0.419 1.168 2.251
H 2.033 1.763 2.344
H 2.168 1.475 0.532

Bonds of each atom but hydrogen, with their lengths:
O1: N2 1.223
N2: O1 1.223, O3 1.217, C4 1.504
O3: N2 1.217
C4: N2 1.504, C5 1.509, H11 1.084, H12 1.088
C5: C4 1.509, C6 1.519, H13 1.091, H14 1.091
C6: C5 1.519, Cl7 1.797, C8 1.496, H15 1.087
Cl7: C6 1.797
C8: C6 1.496, C9 1.464, O10 1.418, H16 1.086
C9: C8 1.464, O10 1.430, H17 1.081, H18 1.083
O10: C8 1.418, C9 1.430

Angles: O1–N2–O3 125°, O1–N2–C4 118°, O3–N2–C4 116°, N2–C4–C5 113°, C4–C5–C6 114°, C5–C6–Cl7 110°, C5–C6–C8 111°, Cl7–C6–C8 109°, C6–C8–C9 120°, C6–C8–O10 116°, C9–C8–O10 59°, C8–C9–O10 59°, C8–O10–C9 62°

C6 [C@@H]: H15, Cl7, C8 clockwise seen from C5

## COC(=O)C/C(O)=C\C(C)(C)C

28
COC(=O)C/C(O)=C\C(C)(C)C
C -3.994 -0.303 -1.415
O -2.821 -0.603 -0.644
C -2.437 0.368 0.185
O -3.019 1.425 0.289
C -1.211 -0.003 0.980
C -0.199 1.110 0.965
O -0.664 2.296 1.469
C 1.077 1.028 0.576
C 1.847 -0.167 0.046
C 3.273 0.306 -0.246
C 1.250 -0.691 -1.265
C 1.934 -1.299 1.075
H -3.813 0.561 -2.048
H -4.181 -1.188 -2.011
H -4.833 -0.097 -0.755
H -1.542 -0.152 2.011
H -0.804 -0.934 0.611
H -1.608 2.353 1.266
H 1.632 1.955 0.670
H 3.875 -0.516 -0.637
H 3.750 0.678 0.662
H 3.271 1.109 -0.983
H 1.222 0.102 -2.012
H 1.862 -1.506 -1.657
H 0.236 -1.067 -1.142
H 0.959 -1.726 1.307
H 2.567 -2.104 0.694
H 2.368 -0.935 2.007

Bonds of each atom but hydrogen, with their lengths:
C1: O2 1.435, H13 1.086, H14 1.083, H15 1.087
O2: C1 1.435, C3 1.333
C3: O2 1.333, O4 1.211, C5 1.508
O4: C3 1.211
C5: C3 1.508, C6 1.504, H16 1.093, H17 1.081
C6: C5 1.504, O7 1.370, C8 1.336
O7: C6 1.370, H18 0.967
C8: C6 1.336, C9 1.517, H19 1.085
C9: C8 1.517, C10 1.531, C11 1.533, C12 1.532
C10: C9 1.531, H20 1.091, H21 1.091, H22 1.090
C11: C9 1.533, H23 1.090, H24 1.092, H25 1.088
C12: C9 1.532, H26 1.089, H27 1.093, H28 1.091

Angles: C1–O2–C3 115°, O2–C3–O4 123°, O2–C3–C5 113°, O4–C3–C5 124°, C3–C5–C6 111°, C5–C6–O7 114°, C5–C6–C8 127°, O7–C6–C8 119°, C6–C8–C9 129°, C8–C9–C10 107°, C8–C9–C11 112°, C8–C9–C12 112°, C10–C9–C11 108°, C10–C9–C12 108°, C11–C9–C12 110°

C6=C8 E: O7 and C9 on opposite sides

## COC(=O)C1=CCCS1(=O)=O

19
COC(=O)C1=CCCS1(=O)=O
C 2.172 2.513 1.140
O 1.285 1.400 0.969
C 0.828 1.236 -0.269
O 1.095 1.939 -1.210
C -0.072 0.061 -0.353
C -0.800 -0.254 -1.424
C -1.704 -1.447 -1.294
C -1.269 -2.217 -0.048
S -0.393 -1.047 0.991
O -1.313 -0.427 1.897
O 0.812 -1.634 1.487
H 3.043 2.395 0.503
H 2.451 2.498 2.186
H 1.662 3.438 0.887
H -0.765 0.344 -2.323
H -2.736 -1.102 -1.209
H -1.648 -2.075 -2.181
H -0.556 -3.001 -0.287
H -2.089 -2.621 0.540

Bonds of each atom but hydrogen, with their lengths:
C1: O2 1.433, H12 1.086, H13 1.083, H14 1.086
O2: C1 1.433, C3 1.330
C3: O2 1.330, O4 1.205, C5 1.482
O4: C3 1.205
C5: C3 1.482, C6 1.333, S9 1.771
C6: C5 1.333, C7 1.502, H15 1.080
C7: C6 1.502, C8 1.528, H16 1.091, H17 1.088
C8: C7 1.528, S9 1.793, H18 1.086, H19 1.087
S9: C5 1.771, C8 1.793, O10 1.432, O11 1.429
O10: S9 1.432
O11: S9 1.429

Angles: C1–O2–C3 115°, O2–C3–O4 125°, O2–C3–C5 111°, O4–C3–C5 124°, C3–C5–C6 124°, C3–C5–S9 124°, C6–C5–S9 111°, C5–C6–C7 117°, C6–C7–C8 107°, C7–C8–S9 106°, C5–S9–C8 93°, C5–S9–O10 109°, C5–S9–O11 112°, C8–S9–O10 110°, C8–S9–O11 110°, O10–S9–O11 120°